Calculated torsional energies of C[Si](C)(C)n1cccc1 (gas phase, the rest relaxed at each angle, atoms numbered as in the SMILES, hydrogens last, machine-learned potential, ±0.4 kJ/mol)

C1-Si2-N5-C6 angle (degrees)  torsional energy (kJ/mol)
0                             0.1
30                            0.0
60                            0.1
90                            0.0
120                           0.1
150                           0.0
180                           0.1
210                           0.0
240                           0.1
270                           0.0
300                           0.1
330                           0.0